Distorted molecules, computed positions (Å) and forces (eV/Å, ±0.009). Atoms in the order of the SMILES, hydrogens last

# CS(=O)(=O)CBc1ccc(N)cc1

Energy above the relaxed shape: 5.40 eV

atom,x (Å),y (Å),z (Å),Fx (eV/Å),Fy (eV/Å),Fz (eV/Å)
C1,-2.28,0.78,2.64,0.10,1.28,1.57
S2,-1.01,1.82,2.39,5.61,0.33,-4.74
O3,0.25,1.15,2.52,-0.15,-1.81,0.00
O4,-0.98,3.00,3.10,-2.07,3.50,2.70
C5,-1.05,2.33,0.58,7.95,-6.60,1.42
B6,-1.14,0.97,-0.39,-4.86,3.96,1.39
C7,-0.16,0.06,-0.76,6.28,-4.30,-3.77
C8,-0.43,-1.01,-1.85,-3.95,4.46,5.46
C9,0.46,-1.94,-2.12,3.50,-3.04,-3.14
C10,1.89,-1.80,-1.89,-2.37,2.75,4.37
N11,2.79,-2.74,-2.26,2.42,7.20,1.81
C12,2.19,-0.74,-0.80,3.06,-3.20,-3.82
C13,1.36,0.18,-0.37,-7.87,-4.52,-4.87
H14,-3.11,1.31,2.41,-3.04,1.43,-0.23
H15,-2.19,0.00,2.05,0.55,-3.61,-3.07
H16,-2.18,0.44,3.60,-0.27,-0.56,2.64
H17,-1.76,2.94,0.52,-5.29,5.16,-0.93
H18,0.08,2.76,0.58,-2.89,-0.52,-0.05
H19,-2.34,0.79,-0.78,1.15,0.02,0.27
H20,-1.58,-1.12,-1.99,2.29,-0.06,-0.40
H21,0.13,-2.77,-2.78,0.41,0.42,0.42
H22,3.66,-2.71,-1.78,0.08,-0.68,-0.10
H23,2.30,-3.45,-2.49,-2.71,-6.91,-2.16
H24,3.24,-0.64,-0.58,0.24,-0.12,0.24
H25,1.43,0.90,0.22,1.82,5.43,4.97

# C#CCC(OC)(OC)c1ccc(F)cc1

Energy above the relaxed shape: 0.53 eV

atom,x (Å),y (Å),z (Å),Fx (eV/Å),Fy (eV/Å),Fz (eV/Å)
C1,0.84,-2.13,-2.64,0.63,-0.78,-0.48
C2,0.08,-1.28,-2.28,-1.25,1.39,0.74
C3,-0.84,-0.22,-1.78,-0.33,-1.60,-0.65
C4,-0.83,-0.12,-0.26,3.32,0.90,-0.14
O5,-0.97,-1.29,0.40,-1.24,-1.93,0.36
C6,-2.15,-1.99,0.04,-1.02,-0.67,-0.70
O7,-1.75,0.81,0.02,-2.60,1.41,0.90
C8,-2.00,1.07,1.42,-0.66,0.58,-1.03
C9,0.55,0.39,0.21,-0.45,-0.62,-0.41
C10,1.51,-0.41,0.77,0.09,-2.58,0.89
C11,2.76,0.03,1.18,-1.15,1.14,-0.93
C12,3.05,1.35,0.95,-1.05,1.86,-0.87
F13,4.23,1.87,1.34,0.21,-0.12,0.02
C14,2.12,2.23,0.32,-0.15,-1.84,0.90
C15,0.85,1.70,0.01,1.26,2.54,-0.59
H16,1.49,-2.87,-3.02,0.12,-0.10,0.02
H17,-1.88,-0.47,-2.06,0.62,0.22,-0.07
H18,-0.57,0.71,-2.23,-0.02,0.45,0.03
H19,-2.34,-2.78,0.77,0.31,0.23,0.03
H20,-3.05,-1.34,0.02,0.73,-0.26,-0.01
H21,-2.06,-2.51,-0.97,0.14,0.64,0.90
H22,-2.35,0.19,1.93,0.20,-0.25,0.13
H23,-1.10,1.49,1.85,0.18,0.00,0.43
H24,-2.82,1.82,1.44,0.62,-0.39,-0.09
H25,1.28,-1.49,0.95,0.16,1.09,-0.29
H26,3.47,-0.58,1.61,1.06,-1.15,0.77
H27,2.37,3.27,0.18,0.07,0.20,-0.08
H28,0.13,2.39,-0.45,0.20,-0.37,0.24

# CC(C)[C@H]1C(=O)OC[C@@H]1CC(=O)O

Energy above the relaxed shape: 9.12 eV

atom,x (Å),y (Å),z (Å),Fx (eV/Å),Fy (eV/Å),Fz (eV/Å)
C1,-2.18,0.03,-1.40,7.45,6.38,-0.85
C2,-1.14,-0.90,-0.85,-3.10,-3.86,0.59
C3,-1.29,-2.25,-1.66,9.91,2.76,-1.16
C4,0.25,-0.47,-0.66,1.30,-0.34,0.74
C5,0.79,0.11,-1.98,3.28,4.64,16.12
O6,0.76,-0.05,-3.03,-1.69,-3.31,-15.18
O7,1.72,1.19,-1.53,-0.74,-1.15,-1.35
C8,1.80,1.24,-0.17,-0.91,2.17,3.55
C9,0.51,0.59,0.45,-0.66,2.09,0.12
C10,0.62,0.09,2.02,-0.18,-6.06,-11.54
C11,0.94,0.95,2.97,-2.31,18.18,-16.01
O12,0.79,2.40,2.57,1.65,-6.84,3.04
O13,0.94,0.50,3.97,2.38,-3.81,22.72
H14,-3.08,-0.27,-1.51,-5.54,-2.21,-0.09
H15,-2.09,1.02,-0.79,-0.80,-1.66,-0.99
H16,-1.85,0.42,-2.48,-0.55,-0.94,1.93
H17,-1.56,-1.25,0.13,0.42,0.55,-0.08
H18,-2.21,-2.57,-1.66,-4.70,-2.09,-0.20
H19,-0.41,-2.96,-1.21,-2.56,1.04,-1.05
H20,-0.81,-1.93,-2.75,-1.72,-1.24,2.28
H21,0.96,-1.35,-0.42,-1.21,0.98,-0.49
H22,1.82,2.33,0.20,0.12,-1.42,-0.63
H23,2.69,0.77,0.28,0.12,-0.28,-0.45
H24,-0.32,1.39,0.49,1.20,-1.16,-0.48
H25,-0.31,-0.53,2.03,0.79,0.33,1.19
H26,1.50,-0.57,1.73,-0.84,-0.10,1.42
H27,1.18,1.27,4.79,-1.11,-2.67,-3.16